Acidities of O=C(O)C=CBr (calculated, gas phase, 298.15 K, ±0.018 eV)

ion formed: atom; deprotonation enthalpy (eV)
- O=C([O-])C=CBr: O; 14.573